Tautomers, calculated (gas phase, 298.15 K, from a machine-learned potential, ±1.9 kJ/mol):

tautomer A: tautomer B, ΔH (A to B) (kJ/mol), ΔG (A to B) (kJ/mol)
- C=C(O)c1nccc(C(=O)O)n1: CC(=O)c1nccc(C(=O)O)n1, -27.7, -30.0
- C=C(O)c1nccc(C2CCC2)n1: CC(=O)c1nccc(C2CCC2)n1, -16.1, -19.9
- C=C(O)c1nc(=O)cc[nH]1: CC(=O)c1nccc(O)n1, -48.2, -49.5
- C=C(O)c1nccc(=O)[nH]1: CC(=O)c1nccc(O)n1, -16.2, -18.6
- CC(=O)c1nccc(=O)[nH]1: CC(=O)c1nccc(O)n1, 22.7, 23.3
- CC(=O)c1nc(=O)cc[nH]1: CC(=O)c1nccc(O)n1, -7.8, -6.2
- C=C(O)c1nccc(S(C)=O)n1: CC(=O)c1nccc(S(C)=O)n1, -17.0, -20.7